Acidities (computed, gas phase, 298.15 K, machine-learned potential, ±0.6 kcal/mol)

CC(=O)OCOC=CN

ion formed	atom	deprotonation enthalpy (kcal/mol)
[CH2-]C(=O)OCOC=CN	C	367.6
CC(=O)OCOC=C[NH-]	N	368.4

CN(C)C1CCCC1C(=O)N=[N+]=[N-]

ion formed	atom	deprotonation enthalpy (kcal/mol)
CN(C)C1CCC[C-]1C(=O)N=[N+]=[N-]	C	352.5

N#CCF

ion formed	atom	deprotonation enthalpy (kcal/mol)
N#C[CH-]F	C	370.2

C#CC1COC(C=O)C1

ion formed	atom	deprotonation enthalpy (kcal/mol)
C#CC1CO[C-](C=O)C1	C	362.7
[C-]#CC1COC(C=O)C1	C	370.2

CC(=O)NC=CC(C=O)c1ccccc1

ion formed	atom	deprotonation enthalpy (kcal/mol)
CC(=O)NC=C[C-](C=O)c1ccccc1	C	329.0
CC(=O)[N-]C=CC(C=O)c1ccccc1	N	344.9
[CH2-]C(=O)NC=CC(C=O)c1ccccc1	C	368.5

Cc1ccc(C(=O)CCC=O)cc1

ion formed	atom	deprotonation enthalpy (kcal/mol)
Cc1ccc(C(=O)C[CH-]C=O)cc1	C	350.9
Cc1ccc(C(=O)[CH-]CC=O)cc1	C	352.3

O=[N+]([O-])COc1cccc(Cc2ccccc2)c1

ion formed	atom	deprotonation enthalpy (kcal/mol)
O=[N+]([O-])[CH-]Oc1cccc(Cc2ccccc2)c1	C	349.7

c1cnnc(NCCOc2cnns2)c1

ion formed	atom	deprotonation enthalpy (kcal/mol)
c1cnnc([N-]CCOc2cnns2)c1	N	341.9